**Heats of reaction, calculated (gas phase, 298.15 K, ±0.7 kcal/mol)**

reaction                                                      type                                           heat of reaction (kcal/mol)  ΔG (kcal/mol)
C#CC=CC(CF)OC=C + ClCl → C#CC=CC(Cl)(CF)OC=C + Cl             chlorination of a saturated carbon             -28.8                        -28.6
C#CC=CC(CF)OC=C + ClCl → C#CC=CC(OC=C)C(F)Cl + Cl             chlorination of a saturated carbon             -28.3                        -27.9
C#CC=CC(CF)OC=C + C=CC=C → C#CC=CC(CF)OC1CC=CCC1              Diels-Alder reaction with 1,3-butadiene        -38.1                        -23.6
C#CC=CC(CF)OC=C + C=CC=C → C#CC1CC=CCC1C(CF)OC=C              Diels-Alder reaction with 1,3-butadiene        -37.9                        -22.7
C#CC=CC(OC=C)SC + O → C#CC=CC(OCCO)SC                         addition of water to the C=C bond              -5.7                         4.6
C#CC=CC(OC=C)SC + Cl → C#CC=CC(OC(C)Cl)SC                     addition of hydrogen chloride to the C=C bond  -18.0                        -7.1
C#CC=CC(OC=C)SC + [H][H] → C#CCCC(OC=C)SC                     hydrogenation of the C=C bond                  -27.1                        -18.4
C#CC=CC(OC=C)SC + ClCl → C#CC=CC(Cl)(OC=C)SC + Cl             chlorination of a saturated carbon             -28.8                        -28.1
C#CC=CC(OC=C)c1ccncc1 + C → C#CC + C=COC(C=C)c1ccncc1         exchange of groups with methane                6.5                          4.9
C#CC=CC(OC=C)c1ccncc1 + O → C#CCC(O)C(OC=C)c1ccncc1           addition of water to the C=C bond              -9.2                         2.1
C#CC=CC(OC=C)c1ccncc1 + Cl → C#CC(Cl)CC(OC=C)c1ccncc1         addition of hydrogen chloride to the C=C bond  -11.2                        -0.6
C#CC=CC(OC=C)c1ccncc1 + Br → C#CC=CC(OCCBr)c1ccncc1           addition of hydrogen bromide to the C=C bond   -12.2                        -1.9
C#CC=CCOC=C + ClCl → C#CC=CC(Cl)OC=C + Cl                     chlorination of a saturated carbon             -30.8                        -30.0
C#CC=CCOC=C + BrBr → C#CC(Br)C(Br)COC=C                       addition of bromine to the C=C bond            -22.0                        -10.2
C#CC=CCOC=C + C → C#CC=C + C=COCC                             exchange of groups with methane                3.6                          1.8
C#CC=CCOC=C + C=CC=C → C#CC1CC=CCC1COC=C                      Diels-Alder reaction with 1,3-butadiene        -39.2                        -24.3
C#CCC(C=CN)OC=C + ClCl → C#CCC(Cl)(C=CN)OC=C + Cl             chlorination of a saturated carbon             -31.0                        -30.5
C#CCC(C=CN)OC=C + [H][H] → C#CCC(CCN)OC=C                     hydrogenation of the C=C bond                  -22.0                        -13.5
C#CCC(C=CN)OC=C + C=CC=C → C#CCC(C=CN)OC1CC=CCC1              Diels-Alder reaction with 1,3-butadiene        -38.5                        -23.9
C#CCC(C=CNC(C)=O)OC=C + [H][H] → C#CCC(C=CNC(C)=O)OCC         hydrogenation of the C=C bond                  -27.1                        -19.6
C#CCC(C=CNC(C)=O)OC=C + Br → C#CCC(C=CNC(C)=O)OCCBr           addition of hydrogen bromide to the C=C bond   -12.6                        -2.2
C#CCC(C=CNC(C)=O)OC=C + C=CC=C → C#CCC(C=CNC(C)=O)OC1CC=CCC1  Diels-Alder reaction with 1,3-butadiene        -37.1                        -22.7
C#CCC(C=CNC(C)=O)OC=C + BrBr → C#CCC(C=CNC(C)=O)OC(Br)CBr     addition of bromine to the C=C bond            -29.8                        -18.0